## Enthalpies of homolysis (computed, gas phase, 298.15 K, from a machine-learned potential, ±2 kJ/mol)

### c1ncc2nocc2n1

bond: radicals formed | enthalpy of homolysis (kJ/mol)
- C-H: [c]1ncc2nocc2n1 + hydrogen atom, [H] | 459.9
- C-H: [c]1ncnc2conc12 + hydrogen atom, [H] | 442.1
- C-H: [c]1onc2cncnc12 + hydrogen atom, [H] | 502.4

### c1ncc2nonc2n1

- C-H: [c]1ncc2nonc2n1 + hydrogen atom, [H] | 461.1
- C-H: [c]1ncnc2nonc12 + hydrogen atom, [H] | 444.7

### c1ncc2nscc2n1

- C-H: [c]1ncc2nscc2n1 + hydrogen atom, [H] | 457.6
- C-H: [c]1ncnc2csnc12 + hydrogen atom, [H] | 443.0
- C-H: [c]1snc2cncnc12 + hydrogen atom, [H] | 498.2

### c1ncc2nsnc2n1

- C-H: [c]1ncc2nsnc2n1 + hydrogen atom, [H] | 458.3
- C-H: [c]1ncnc2nsnc12 + hydrogen atom, [H] | 444.6